## Reaction thermochemistry, calculated (isolated molecules, 298.15 K, machine-learned potential, ±1 kcal/mol)

{"reaction": "O=S(=O)(NC1CCCc2ccccc21)C1CCCC1 + ClCl → O=S(=O)(NC1CCC(Cl)c2ccccc21)C1CCCC1 + Cl", "delta_h_kcal_per_mol": -29.3}
{"reaction": "O=S(=O)(NC1CCCc2ccccc21)C1CCCC1 + O[N+](=O)[O-] → O=[N+]([O-])c1ccc2c(c1)C(NS(=O)(=O)C1CCCC1)CCC2 + O", "delta_h_kcal_per_mol": -31.6}
{"reaction": "O=S(=O)(NC1CCCc2ccccc21)C1CCCC1 + ClCl → O=S(=O)(NC1CCCc2ccccc21)C1(Cl)CCCC1 + Cl", "delta_h_kcal_per_mol": -28.6}
{"reaction": "O=S(=O)(NC1CCCc2ccccc21)C1CCCC1 + ClCl → O=S(=O)(NC1CCCc2c(Cl)cccc21)C1CCCC1 + Cl", "delta_h_kcal_per_mol": -29.8}
{"reaction": "O=S(=O)(NC1CCN1)c1ccccc1 + O[N+](=O)[O-] → O=[N+]([O-])c1ccccc1S(=O)(=O)NC1CCN1 + O", "delta_h_kcal_per_mol": -25.2}
{"reaction": "O=S(=O)(NC1CCN1)c1ccccc1 + ClCl → O=S(=O)(NC1CCN1)c1ccccc1Cl + Cl", "delta_h_kcal_per_mol": -27.0}
{"reaction": "O=S(=O)(NC1CCN1)c1ccccc1 + O[N+](=O)[O-] → O=[N+]([O-])c1cccc(S(=O)(=O)NC2CCN2)c1 + O", "delta_h_kcal_per_mol": -28.8}
{"reaction": "O=S(=O)(NC1CCN1)c1ccccc1 + ClCl → O=S(=O)(NC1NCC1Cl)c1ccccc1 + Cl", "delta_h_kcal_per_mol": -30.1}
{"reaction": "O=S(=O)(NC1CCNC2OCCCC2C1)c1nnns1 + ClCl → O=S(=O)(NC1CCNC2OCCC(Cl)C2C1)c1nnns1 + Cl", "delta_h_kcal_per_mol": -28.0}
{"reaction": "O=S(=O)(NC1CCNC2OCCCC2C1)c1nnns1 + ClCl → O=S(=O)(NC1CCNC2OCCCC2C1Cl)c1nnns1 + Cl", "delta_h_kcal_per_mol": -25.2}
{"reaction": "O=S(=O)(NC1CCOCO1)C1CCCN1 + ClCl → O=S(=O)(NC1(Cl)CCOCO1)C1CCCN1 + Cl", "delta_h_kcal_per_mol": -26.9}
{"reaction": "O=S(=O)(NC1CCOCO1)C1CCCN1 + ClCl → O=S(=O)(NC1CCOCO1)C1CC(Cl)CN1 + Cl", "delta_h_kcal_per_mol": -24.2}